Reaction thermochemistry (computed, gas phase, 298.15 K, ±0.02 eV):

| reaction | heat of reaction (eV) | Gibbs energy of reaction (eV) | log10 K |
| --- | --- | --- | --- |
| C#CCC(C)(Cl)CC#N + Cl (hydrogen chloride) ⇌ C#CCC(C)CC#N + ClCl (chlorine) | 1.313 | 1.273 | -21.5 |
| C#CC (propyne) + CC(C)CC#N ⇌ C#CCC(C)CC#N + C (methane) | -0.106 | -0.050 | 0.8 |
| C#CCC(C)CC(N)=O ⇌ C#CCC(C)CC#N + O (water) | 0.750 | 0.253 | -4.3 |
| C#CC(Cl)C(C)CC#N + Cl (hydrogen chloride) ⇌ C#CCC(C)CC#N + ClCl (chlorine) | 1.133 | 1.113 | -18.8 |
| C#CCC(C)C + CC#N (acetonitrile) ⇌ C#CCC(C)CC#N + C (methane) | -0.114 | -0.055 | 0.9 |
| C=CCC(C)CC#N ⇌ C#CCC(C)CC#N + [H][H] (hydrogen) | 1.740 | 1.355 | -22.9 |